Computed interaction energies of O[C@@H](Cl)C(F)F and C, H···C (isolated molecules, molecules kept rigid in the shapes that they have in contact, zero with the same shapes far apart, from a machine-learned potential, ±0.1 kcal/mol)

distance (Å): energy (kcal/mol)
2.04: -0.5
2.24: -1.7
2.44: -1.9
2.64: -1.8
2.84: -1.5
3.14: -1.1
3.44: -0.8
3.94: -0.4
4.44: -0.2
5.44: -0.1
6.44: 0.0
8.44: 0.0